**Calculated proton affinities (isolated molecules, 298.15 K, from a machine-learned potential, ±2 kJ/mol)**

CC(CC=O)S(C)=O

ion formed,atom,proton affinity (kJ/mol)
CC(CC=O)S(C)=[OH+],O,918

C=CCC1COC(=O)C1P(C)C

ion formed,atom,proton affinity (kJ/mol)
C=CCC1COC(=O)C1[PH+](C)C,P,950
C=CCC1COC(=[OH+])C1P(C)C,O,868

COCC(=O)F

ion formed,atom,proton affinity (kJ/mol)
C[OH+]CC(=O)F,O,759
COCC(=[OH+])F,O,748

C=Cc1cnc(C(CN(C)C)=Nc2ccccc2)[nH]1

ion formed,atom,proton affinity (kJ/mol)
C=Cc1cnc(C(C[NH+](C)C)=Nc2ccccc2)[nH]1,N,1019
C=Cc1c[nH+]c(C(CN(C)C)=Nc2ccccc2)[nH]1,N,1009
C=Cc1cnc(C(CN(C)C)=[NH+]c2ccccc2)[nH]1,N,1001

COCC(=O)C(=O)CCC(=O)O

ion formed,atom,proton affinity (kJ/mol)
C[OH+]CC(=O)C(=O)CCC(=O)O,O,858
COCC(=O)C(=O)CCC(O)=[OH+],O,855
COCC(=[OH+])C(=O)CCC(=O)O,O,852

FC(F)(F)OC1CC1Cc1ccccc1

ion formed,atom,proton affinity (kJ/mol)
FC(F)(F)[OH+]C1CC1Cc1ccccc1,O,748

CCCNCCN

ion formed,atom,proton affinity (kJ/mol)
CCC[NH2+]CCN,N,987
CCCNCC[NH3+],N,959

CS(=O)(=O)c1cccc(C(=O)OCCl)c1

ion formed,atom,proton affinity (kJ/mol)
CS(=O)(=[OH+])c1cccc(C(=O)OCCl)c1,O,817
CS(=O)(=O)c1cccc(C(=[OH+])OCCl)c1,O,802

CC(C)CC(=O)Oc1ccccc1

ion formed,atom,proton affinity (kJ/mol)
CC(C)CC(=[OH+])Oc1ccccc1,O,852

CCC1CCN(S)C(=O)C1

ion formed,atom,proton affinity (kJ/mol)
CCC1CCN(S)C(=[OH+])C1,O,906

CN(C)CNC(=O)C(N)c1ccccc1

ion formed,atom,proton affinity (kJ/mol)
C[NH+](C)CNC(=O)C(N)c1ccccc1,N,995
CN(C)CNC(=[OH+])C(N)c1ccccc1,O,970
CN(C)CNC(=O)C([NH3+])c1ccccc1,N,952